## Conformers, calculated (isolated molecules, atoms numbered as in the SMILES, hydrogens last, ±0.004 eV)

### C#CCO[P@](=O)(O)OC

conformer	shape	ΔE (eV)
1	C2-C3-O4-P5 73°; C3-O4-P5-O6 32°; O4-P5-O7-H13 110°; O4-P5-O8-C9 -70°	0.000
2	C2-C3-O4-P5 -170°; C3-O4-P5-O6 41°; O4-P5-O7-H13 149°; O4-P5-O8-C9 -74°	0.005
3	C2-C3-O4-P5 75°; C3-O4-P5-O6 29°; O4-P5-O7-H13 100°; O4-P5-O8-C9 178°	0.011
4	C2-C3-O4-P5 172°; C3-O4-P5-O6 -46°; O4-P5-O7-H13 102°; O4-P5-O8-C9 -173°	0.014
5	C2-C3-O4-P5 176°; C3-O4-P5-O6 51°; O4-P5-O7-H13 147°; O4-P5-O8-C9 51°	0.035

16
C#CCO[P@](=O)(O)OC conformer 1, 0.000 eV
C -1.386 -1.884 2.607
C -0.541 -1.145 2.171
C 0.480 -0.236 1.653
O 0.674 -0.386 0.242
P -0.446 0.178 -0.733
O -1.117 1.361 -0.209
O -1.389 -1.033 -1.082
O 0.340 0.292 -2.078
C 1.344 1.310 -2.188
H -2.128 -2.538 2.995
H 1.442 -0.457 2.107
H 0.202 0.794 1.871
H -2.249 -0.920 -0.669
H 2.192 1.064 -1.552
H 0.931 2.276 -1.908
H 1.651 1.323 -3.227

16
C#CCO[P@](=O)(O)OC conformer 2, 0.005 eV
C 2.362 -2.554 -1.409
C 1.943 -1.453 -1.162
C 1.459 -0.108 -0.884
O 0.491 -0.172 0.174
P -0.341 1.131 0.489
O -0.786 1.881 -0.679
O 0.594 1.937 1.474
O -1.443 0.578 1.452
C -2.494 -0.217 0.880
H 2.728 -3.527 -1.621
H 2.287 0.529 -0.572
H 0.995 0.326 -1.769
H 0.467 2.883 1.366
H -2.088 -1.160 0.522
H -2.969 0.323 0.064
H -3.206 -0.398 1.676

16
C#CCO[P@](=O)(O)OC conformer 3, 0.011 eV
C 3.117 0.711 1.442
C 2.068 1.227 1.151
C 0.789 1.843 0.799
O 0.182 1.207 -0.332
P -0.490 -0.202 -0.111
O -1.008 -0.434 1.232
O 0.564 -1.294 -0.573
O -1.486 -0.177 -1.315
C -2.308 -1.333 -1.533
H 4.048 0.270 1.699
H 0.939 2.878 0.506
H 0.109 1.799 1.648
H 1.017 -1.672 0.185
H -1.686 -2.190 -1.783
H -2.955 -1.090 -2.367
H -2.901 -1.543 -0.647

16
C#CCO[P@](=O)(O)OC conformer 4, 0.014 eV
C -2.044 2.142 2.916
C -1.717 1.428 2.004
C -1.344 0.568 0.890
O 0.071 0.321 0.952
P 0.665 -0.734 -0.051
O -0.063 -1.992 -0.167
O 2.158 -0.867 0.442
O 0.795 0.110 -1.369
C 1.175 -0.573 -2.573
H -2.325 2.769 3.725
H -1.580 1.056 -0.056
H -1.875 -0.381 0.941
H 2.280 -1.665 0.963
H 2.208 -0.906 -2.499
H 1.077 0.148 -3.376
H 0.520 -1.423 -2.743

### C#CCN(C#C)C(=O)O

conformer	shape	ΔE (eV)
1	C2-C3-N4-C5 -73°; C3-N4-C7-O8 5°; N4-C7-O9-H14 -179°	0.000
2	C2-C3-N4-C5 -85°; C3-N4-C7-O8 -174°; N4-C7-O9-H14 179°	0.069
3	C2-C3-N4-C5 -69°; C3-N4-C7-O8 5°; N4-C7-O9-H14 2°	0.079

14
C#CCN(C#C)C(=O)O conformer 1, 0.000 eV
C 0.562 2.218 -1.842
C -0.007 1.212 -1.504
C -0.689 -0.013 -1.090
N -0.237 -0.486 0.219
C 0.987 -1.050 0.314
C 2.079 -1.553 0.317
C -1.006 -0.188 1.322
O -2.072 0.371 1.268
O -0.424 -0.611 2.453
H 1.062 3.107 -2.138
H -0.509 -0.806 -1.814
H -1.759 0.160 -1.009
H 3.045 -1.991 0.343
H -1.032 -0.371 3.160

14
C#CCN(C#C)C(=O)O conformer 2, 0.069 eV
C -2.767 -0.547 -0.237
C -1.612 -0.583 -0.572
C -0.204 -0.619 -0.971
N 0.661 0.142 -0.065
C 0.790 1.472 -0.275
C 0.874 2.644 -0.528
C 1.156 -0.388 1.109
O 1.785 0.222 1.928
O 0.849 -1.698 1.202
H -3.787 -0.513 0.059
H -0.087 -0.183 -1.960
H 0.151 -1.644 -1.002
H 0.956 3.684 -0.723
H 1.235 -1.990 2.035

14
C#CCN(C#C)C(=O)O conformer 3, 0.079 eV
C 0.930 -2.165 1.746
C 0.072 -1.471 1.266
C -0.960 -0.615 0.682
N -0.417 0.300 -0.323
C 0.389 1.306 0.065
C 1.107 2.221 0.381
C -0.610 0.002 -1.677
O -1.279 -0.921 -2.043
O -0.003 0.839 -2.524
H 1.684 -2.784 2.163
H -1.710 -1.214 0.173
H -1.443 -0.024 1.459
H 1.739 3.022 0.672
H 0.501 1.505 -2.038

### FC(F)Cc1ccco1

conformer	shape	ΔE (eV)
1	F1-C2-C4-C5 -176°; C2-C4-C5-C6 -109°	0.000
2	F1-C2-C4-C5 -66°; C2-C4-C5-C6 -97°	0.030

15
FC(F)Cc1ccco1 conformer 1, 0.000 eV
F 1.013 0.367 -3.239
C 0.279 0.478 -2.100
F 0.166 1.803 -1.827
C 0.995 -0.227 -0.972
C 0.210 -0.220 0.285
C 0.346 0.424 1.470
C -0.768 0.023 2.278
C -1.494 -0.829 1.518
O -0.915 -0.994 0.296
H -0.718 0.089 -2.298
H 1.196 -1.249 -1.293
H 1.947 0.278 -0.815
H 1.137 1.104 1.730
H -0.995 0.332 3.282
H -2.400 -1.379 1.685

15
FC(F)Cc1ccco1 conformer 2, 0.030 eV
F 0.107 -1.645 -1.996
C 1.190 -1.335 -1.242
F 2.055 -2.381 -1.336
C 0.794 -1.144 0.203
C -0.094 0.029 0.405
C 0.141 1.307 0.798
C -1.123 1.979 0.764
C -2.023 1.054 0.355
O -1.416 -0.141 0.131
H 1.667 -0.460 -1.681
H 0.311 -2.061 0.541
H 1.708 -1.004 0.778
H 1.095 1.716 1.083
H -1.329 3.004 1.014
H -3.083 1.080 0.184

### CC(=O)N/C=N\OC(=O)CCl

conformer	shape	ΔE (eV)
1	C1-C2-N4-C5 178°; C2-N4-C5-N6 179°; C5-N6-O7-C8 -179°; N6-O7-C8-O9 -180°; O7-C8-C10-Cl11 180°	0.000
2	C1-C2-N4-C5 -179°; C2-N4-C5-N6 179°; C5-N6-O7-C8 174°; N6-O7-C8-O9 173°; O7-C8-C10-Cl11 -74°	0.022
3	C1-C2-N4-C5 -179°; C2-N4-C5-N6 180°; C5-N6-O7-C8 179°; N6-O7-C8-O9 0°; O7-C8-C10-Cl11 -1°	0.024
4	C1-C2-N4-C5 -180°; C2-N4-C5-N6 180°; C5-N6-O7-C8 177°; N6-O7-C8-O9 0°; O7-C8-C10-Cl11 11°	0.024
5	C1-C2-N4-C5 -178°; C2-N4-C5-N6 -179°; C5-N6-O7-C8 172°; N6-O7-C8-O9 174°; O7-C8-C10-Cl11 -74°	0.029

18
CC(=O)N/C=N\OC(=O)CCl conformer 1, 0.000 eV
C 3.091 -1.263 1.269
C 2.543 -0.069 0.540
O 3.215 0.876 0.201
N 1.175 -0.111 0.296
C 0.530 0.923 -0.328
N -0.719 0.969 -0.602
O -1.319 -0.242 -0.146
C -2.663 -0.318 -0.400
O -3.242 -1.295 -0.043
C -3.256 0.871 -1.122
Cl -4.983 0.648 -1.392
H 4.051 -1.524 0.835
H 2.423 -2.121 1.236
H 3.255 -0.985 2.309
H 0.628 -0.909 0.571
H 1.136 1.770 -0.609
H -3.102 1.773 -0.539
H -2.762 1.006 -2.078

18
CC(=O)N/C=N\OC(=O)CCl conformer 2, 0.022 eV
C -0.442 2.601 -2.352
C 0.664 1.806 -1.719
O 1.834 1.926 -1.991
N 0.232 0.902 -0.755
C 1.114 0.110 -0.071
N 0.815 -0.738 0.839
O -0.598 -0.700 1.034
C -1.064 -1.650 1.892
O -2.217 -1.609 2.203
C -0.098 -2.704 2.374
Cl 0.223 -3.854 1.056
H -0.038 3.161 -3.187
H -1.244 1.948 -2.694
H -0.859 3.293 -1.621
H -0.747 0.813 -0.538
H 2.156 0.218 -0.328
H -0.580 -3.244 3.179
H 0.850 -2.278 2.678

18
CC(=O)N/C=N\OC(=O)CCl conformer 3, 0.024 eV
C -0.190 2.560 -1.968
C 0.951 2.093 -1.109
O 2.020 2.651 -1.029
N 0.677 0.937 -0.389
C 1.598 0.378 0.457
N 1.434 -0.677 1.165
O 0.108 -1.148 0.900
C -0.194 -2.274 1.575
O 0.518 -2.872 2.323
C -1.604 -2.746 1.283
Cl -2.556 -1.739 0.174
H -1.053 2.797 -1.346
H 0.119 3.442 -2.516
H -0.483 1.776 -2.666
H -0.221 0.489 -0.468
H 2.552 0.878 0.528
H -2.136 -2.801 2.228
H -1.539 -3.743 0.858

18
CC(=O)N/C=N\OC(=O)CCl conformer 4, 0.024 eV
C 0.360 -0.518 3.175
C -0.849 -0.704 2.302
O -1.923 -1.094 2.696
N -0.637 -0.378 0.968
C -1.631 -0.487 0.032
N -1.531 -0.206 -1.214
O -0.191 0.247 -1.430
C 0.067 0.523 -2.723
O -0.690 0.420 -3.640
C 1.479 1.036 -2.919
Cl 2.566 0.885 -1.524
H 0.646 0.533 3.196
H 1.202 -1.090 2.787
H 0.122 -0.850 4.179
H 0.266 -0.056 0.661
H -2.587 -0.843 0.383
H 1.915 0.492 -3.750
H 1.417 2.088 -3.181

### CP(C)c1ccccc1NC(=O)Nc1ccncc1

conformer	shape	ΔE (eV)
1	C1-P2-C4-C5 6°; C8-C9-N10-C11 -71°; C9-N10-C11-O12 -168°; N10-C11-N13-C14 178°; C11-N13-C14-C15 -5°	0.000
2	C1-P2-C4-C5 -51°; C8-C9-N10-C11 -7°; C9-N10-C11-O12 0°; N10-C11-N13-C14 180°; C11-N13-C14-C15 174°	0.001
3	C1-P2-C4-C5 92°; C8-C9-N10-C11 -23°; C9-N10-C11-O12 -1°; N10-C11-N13-C14 179°; C11-N13-C14-C15 179°	0.021
4	C1-P2-C4-C5 51°; C8-C9-N10-C11 -10°; C9-N10-C11-O12 -4°; N10-C11-N13-C14 -15°; C11-N13-C14-C15 153°	0.061

### C1C[C@H]2[C@H](N1)N[C@H]1SCN[C@@H]21

conformer	shape	ΔE (eV)
1	differs in other angles	0.000
2	differs in other angles	0.090
3	differs in other angles	0.122
4	differs in other angles	0.174
5	differs in other angles	0.225